Calculated enthalpies of isomers of C15H18 (gas phase, 298.15 K, ±3 kJ/mol):

isomer: ΔH relative to the lowest isomer listed (kJ/mol)
C#Cc1c(C2CC2)cccc1C(C)(C)C: 125
C(#CC1CCCCCC1)c1ccccc1: 42
CC(C)/C=C/C=C/C=C/c1ccccc1: 0